# Bond strengths of O=[N+]([O-])C1=NNCC1, computed (gas phase, 298.15 K, from a machine-learned potential, ±0.02 eV)

{"bond": "N-H", "radicals_formed": "O=[N+]([O-])C1=N[N]CC1 + hydrogen atom, [H]", "bond_dissociation_enthalpy_ev": 3.858}
{"bond": "C-H", "radicals_formed": "O=[N+]([O-])C1=NN[CH]C1 + hydrogen atom, [H]", "bond_dissociation_enthalpy_ev": 3.787}
{"bond": "C-H", "radicals_formed": "O=[N+]([O-])C1=NNC[CH]1 + hydrogen atom, [H]", "bond_dissociation_enthalpy_ev": 3.596}
{"bond": "C-N", "radicals_formed": "O=[N+][O-] + [C]1=NNCC1", "bond_dissociation_enthalpy_ev": 3.026}